Enthalpies of isomers (computed, gas phase, 298.15 K, ±0.011 eV)

C11H21NO3

isomer: ΔH relative to the lowest isomer listed (eV)
- CCC(C)(C)[C@H]1[C@@H](O)CCC[C@@H]1[N+](=O)[O-]: 0.000
- CCC(C)(C)[C@H]1[C@@H](O)CCC[C@H]1[N+](=O)[O-]: 0.064
- CCC(C)(C)[C@@H]1[C@@H](O)CCC[C@H]1[N+](=O)[O-]: 0.109
- CCC(C)(C)[C@H]1[C@H](O)CCC[C@H]1[N+](=O)[O-]: 0.140

C11H15NOS

- C=C[C@H](O/C=C/N(C)C)c1cccs1: 0.000
- C=C[C@H](O/C=C\N(C)C)c1cccs1: 0.004